# Bond lengths and angles (calculated, isolated molecules, atoms numbered as in the SMILES, hydrogens last)

## C=CCC(=O)N[C@H]1NCC[C@](F)(OC(F)(F)F)[C@H]1C(C)(C)C

bond: length (Å)
C1=C2: 1.331
C2-C3: 1.505
C3-C4: 1.512
C4=O5: 1.222
C4-N6: 1.358
N6-C7: 1.459
C7-N8: 1.451
N8-C9: 1.453
C9-C10: 1.520
C10-C11: 1.519
C11-F12: 1.392
C11-O13: 1.415
O13-C14: 1.349
C14-F15: 1.322
C14-F16: 1.329
C14-F17: 1.335
C11-C18: 1.533
C18-C19: 1.565
C19-C20: 1.535
C19-C21: 1.531
C19-C22: 1.533
C18-C7: 1.540
C1-H23: 1.082
C1-H24: 1.080
C2-H25: 1.084
C3-H26: 1.090
C3-H27: 1.092
N6-H28: 1.004
C7-H29: 1.085
N8-H30: 1.012
C9-H31: 1.088
C9-H32: 1.097
C10-H33: 1.088
C10-H34: 1.089
C18-H35: 1.093
C20-H36: 1.091
C20-H37: 1.085
C20-H38: 1.091
C21-H39: 1.089
C21-H40: 1.087
C21-H41: 1.091
C22-H42: 1.090
C22-H43: 1.091
C22-H44: 1.089

angle: value (degrees)
C1-C2-C3: 125.6
C2-C3-C4: 112.8
C3-C4-O5: 122.6
C3-C4-N6: 115.4
O5-C4-N6: 122.0
C4-N6-C7: 119.4
N6-C7-N8: 114.3
N6-C7-C18: 112.1
N8-C7-C18: 109.4
C7-N8-C9: 112.8
N8-C9-C10: 108.5
C9-C10-C11: 110.3
C10-C11-F12: 107.1
C10-C11-O13: 113.9

## C=CCC(=O)N[C@H]1NCC[C@](F)(OC(F)(F)F)[C@@H]1C(C)(C)C

bond: length (Å)
C1=C2: 1.331
C2-C3: 1.501
C3-C4: 1.519
C4=O5: 1.221
C4-N6: 1.357
N6-C7: 1.467
C7-N8: 1.448
N8-C9: 1.455
C9-C10: 1.520
C10-C11: 1.512
C11-F12: 1.395
C11-O13: 1.423
O13-C14: 1.349
C14-F15: 1.329
C14-F16: 1.333
C14-F17: 1.325
C11-C18: 1.539
C18-C19: 1.570
C19-C20: 1.530
C19-C21: 1.534
C19-C22: 1.534
C18-C7: 1.543
C1-H23: 1.082
C1-H24: 1.080
C2-H25: 1.085
C3-H26: 1.087
C3-H27: 1.092
N6-H28: 1.004
C7-H29: 1.083
N8-H30: 1.013
C9-H31: 1.088
C9-H32: 1.097
C10-H33: 1.085
C10-H34: 1.089
C18-H35: 1.093
C20-H36: 1.091
C20-H37: 1.088
C20-H38: 1.089
C21-H39: 1.085
C21-H40: 1.091
C21-H41: 1.090
C22-H42: 1.092
C22-H43: 1.090
C22-H44: 1.089

angle: value (degrees)
C1-C2-C3: 123.7
C2-C3-C4: 110.6
C3-C4-O5: 122.4
C3-C4-N6: 115.5
O5-C4-N6: 122.1
C4-N6-C7: 119.2
N6-C7-N8: 114.2
N6-C7-C18: 110.3
N8-C7-C18: 110.9
C7-N8-C9: 112.5
N8-C9-C10: 108.7
C9-C10-C11: 110.9
C10-C11-F12: 106.6
C10-C11-O13: 106.2

## C=CCC(=O)N[C@H]1NCC[C@@](F)(OC(F)(F)F)[C@H]1C(C)(C)C

bond: length (Å)
C1=C2: 1.333
C2-C3: 1.498
C3-C4: 1.523
C4=O5: 1.222
C4-N6: 1.354
N6-C7: 1.457
C7-N8: 1.451
N8-C9: 1.453
C9-C10: 1.521
C10-C11: 1.518
C11-F12: 1.373
C11-O13: 1.431
O13-C14: 1.350
C14-F15: 1.338
C14-F16: 1.324
C14-F17: 1.326
C11-C18: 1.533
C18-C19: 1.564
C19-C20: 1.534
C19-C21: 1.532
C19-C22: 1.533
C18-C7: 1.539
C1-H23: 1.083
C1-H24: 1.080
C2-H25: 1.085
C3-H26: 1.088
C3-H27: 1.092
N6-H28: 1.005
C7-H29: 1.086
N8-H30: 1.013
C9-H31: 1.096
C9-H32: 1.088
C10-H33: 1.089
C10-H34: 1.088
C18-H35: 1.093
C20-H36: 1.086
C20-H37: 1.091
C20-H38: 1.091
C21-H39: 1.087
C21-H40: 1.089
C21-H41: 1.091
C22-H42: 1.091
C22-H43: 1.090
C22-H44: 1.090

angle: value (degrees)
C1-C2-C3: 124.1
C2-C3-C4: 114.0
C3-C4-O5: 122.2
C3-C4-N6: 115.3
O5-C4-N6: 122.5
C4-N6-C7: 120.1
N6-C7-N8: 114.2
N6-C7-C18: 111.8
N8-C7-C18: 109.3
C7-N8-C9: 113.0
N8-C9-C10: 108.4
C9-C10-C11: 111.5
C10-C11-F12: 108.0
C10-C11-O13: 113.1